# Deprotonation enthalpy by substituent (calculated, isolated molecules, 298.15 K, ±2 kJ/mol)

| substituent | molecule | product | deprotonation enthalpy (kJ/mol) |
| --- | --- | --- | --- |
| nitro | O=[N+]([O-])CNS(=O)(=O)CC(F)(F)F | O=[N+]([O-])[CH-]NS(=O)(=O)CC(F)(F)F | 1389 |
| formyl | O=CCNS(=O)(=O)CC(F)(F)F | O=C[CH-]NS(=O)(=O)CC(F)(F)F | 1402 |
| acetyl | CC(=O)CNS(=O)(=O)CC(F)(F)F | CC(=O)[CH-]NS(=O)(=O)CC(F)(F)F | 1415 |
| carboxy | O=C(O)CNS(=O)(=O)CC(F)(F)F | O=C(O)[CH-]NS(=O)(=O)CC(F)(F)F | 1428 |
| methoxycarbonyl | COC(=O)CNS(=O)(=O)CC(F)(F)F | COC(=O)[CH-]NS(=O)(=O)CC(F)(F)F | 1443 |
| methylsulfonyl | CS(=O)(=O)CNS(=O)(=O)CC(F)(F)F | CS(=O)(=O)[CH-]NS(=O)(=O)CC(F)(F)F | 1445 |
| cyano | N#CCNS(=O)(=O)CC(F)(F)F | N#C[CH-]NS(=O)(=O)CC(F)(F)F | 1449 |
| carbamoyl | NC(=O)CNS(=O)(=O)CC(F)(F)F | NC(=O)[CH-]NS(=O)(=O)CC(F)(F)F | 1455 |